Conformers (computed, gas phase, atoms numbered as in the SMILES, hydrogens last, machine-learned potential, ±0.1 kcal/mol)

**O=C(/C=C(\O)[SiH3])CCF**

conformer,shape,relative energy (kcal/mol)
1,O1-C2-C3-C4 0°; C3-C4-O5-H11 0°; O1-C2-C7-C8 1°; C2-C7-C8-F9 -180°; hydrogen bond O5-H···O1 1.70 Å,0.00
2,O1-C2-C3-C4 -1°; C3-C4-O5-H11 0°; O1-C2-C7-C8 -38°; C2-C7-C8-F9 -69°; hydrogen bond O5-H···O1 1.68 Å,0.17
3,O1-C2-C3-C4 2°; C3-C4-O5-H11 0°; O1-C2-C7-C8 -119°; C2-C7-C8-F9 60°; hydrogen bond O5-H···O1 1.68 Å,1.29

**O=C(O)C/C=C(/C(=O)O)C1CC1**

conformer,shape,relative energy (kcal/mol)
1,O1-C2-O3-H13 0°; O1-C2-C4-C5 5°; C2-C4-C5-C6 -114°; C5-C6-C7-O8 171°; C6-C7-O9-H17 179°,0.00
2,O1-C2-O3-H13 0°; O1-C2-C4-C5 -6°; C2-C4-C5-C6 -144°; C5-C6-C7-O8 -169°; C6-C7-O9-H17 -178°,0.07
3,O1-C2-O3-H13 0°; O1-C2-C4-C5 -12°; C2-C4-C5-C6 110°; C5-C6-C7-O8 9°; C6-C7-O9-H17 179°,0.30
4,O1-C2-O3-H13 0°; O1-C2-C4-C5 -2°; C2-C4-C5-C6 -140°; C5-C6-C7-O8 13°; C6-C7-O9-H17 178°,0.54
5,O1-C2-O3-H13 1°; O1-C2-C4-C5 -98°; C2-C4-C5-C6 -116°; C5-C6-C7-O8 13°; C6-C7-O9-H17 178°,1.22